Deprotonation enthalpies (calculated, isolated molecules, 298.15 K, from a machine-learned potential, ±0.5 kcal/mol)

CS(=O)(=O)c1ccc(CN)nc1:

| ion formed | atom | deprotonation enthalpy (kcal/mol) |
| --- | --- | --- |
| [CH2-]S(=O)(=O)c1ccc(CN)nc1 | C | 358.1 |

CS(=O)(=O)c1ccc(CO)cn1:

| ion formed | atom | deprotonation enthalpy (kcal/mol) |
| --- | --- | --- |
| CS(=O)(=O)c1ccc(C[O-])cn1 | O | 354.6 |
| [CH2-]S(=O)(=O)c1ccc(CO)cn1 | C | 361.4 |

CS(=O)(=O)c1ccc(CO)nc1:

| ion formed | atom | deprotonation enthalpy (kcal/mol) |
| --- | --- | --- |
| [CH2-]S(=O)(=O)c1ccc(CO)nc1 | C | 355.7 |
| CS(=O)(=O)c1ccc(C[O-])nc1 | O | 359.4 |

CS(=O)(=O)c1ccc(Cl)cn1:

| ion formed | atom | deprotonation enthalpy (kcal/mol) |
| --- | --- | --- |
| [CH2-]S(=O)(=O)c1ccc(Cl)cn1 | C | 359.4 |

CS(=O)(=O)c1ccc(O)nc1:

| ion formed | atom | deprotonation enthalpy (kcal/mol) |
| --- | --- | --- |
| CS(=O)(=O)c1ccc([O-])nc1 | O | 330.3 |
| [CH2-]S(=O)(=O)c1ccc(O)nc1 | C | 360.1 |

CS(=O)(=O)c1ccc(S)nc1:

| ion formed | atom | deprotonation enthalpy (kcal/mol) |
| --- | --- | --- |
| CS(=O)(=O)c1ccc([S-])nc1 | S | 325.8 |
| [CH2-]S(=O)(=O)c1ccc(S)nc1 | C | 357.4 |